Calculated enthalpies of isomers (isolated molecules, 298.15 K, ±0.009 eV):

C7H15NO2S

| isomer | ΔH relative to the lowest isomer listed (eV) |
| --- | --- |
| CC(C)C/C=N\CS(C)(=O)=O | 0.132 |
| CC(C)C/C=N/CS(C)(=O)=O | 0.000 |

C3H4F2OS

| isomer | ΔH relative to the lowest isomer listed (eV) |
| --- | --- |
| O=C(CF)SCF | 0.627 |
| O=C(S)CC(F)F | 0.000 |

C9H16OS

| isomer | ΔH relative to the lowest isomer listed (eV) |
| --- | --- |
| C1CC[C@@H]2SCCOC[C@H]2C1 | 0.010 |
| C1CC[C@@H]2SCCOC[C@@H]2C1 | 0.000 |